# Reaction thermochemistry (calculated, isolated molecules, 298.15 K, from a machine-learned potential, ±3 kJ/mol)

reaction	type	heat of reaction (kJ/mol)	Gibbs energy of reaction (kJ/mol)
O=C(O)CC=C=CCOc1ccccc1 + Br = O=C(O)CC=CC(Br)COc1ccccc1	addition of hydrogen bromide to the C=C bond	-115.7	-72.2
OCc1ccc(O)c(C2CC2)c1 + ClCl = OCc1cc(Cl)c(O)c(C2CC2)c1 + Cl	chlorination of the aromatic ring	-122.7	-120.0
C#CCCCO = C#CCC=C + O	loss of water	39.5	-5.6
C=CC1C=CC(C=C)C=C1 + Br = C=CC1C=CC(C(C)Br)C=C1	addition of hydrogen bromide to the C=C bond	-83.9	-38.7